Tautomeric equilibria (calculated, isolated molecules, 298.15 K, ±0.6 kcal/mol)

tautomer A: tautomer B; ΔH (A to B) (kcal/mol); ΔG (A to B) (kcal/mol); B at equilibrium (%)
- COC(O)=C(CBr)C(=O)NCCO: COC(=O)C(CBr)C(=O)NCCO; -7.9; -8.1; >99
- COC(=O)C(CBr)C(O)=NCCO: COC(=O)C(CBr)C(=O)NCCO; -14.1; -13.8; >99
- COC(=O)C(CBr)=C(O)NCCO: COC(=O)C(CBr)C(=O)NCCO; -6.7; -6.7; >99
- C=C(O)Oc1cccc2ccc(C(=O)O)cc12: CC(=O)Oc1cccc2ccc(C(=O)O)cc12; -24.2; -24.8; >99